Conformers (calculated, isolated molecules, atoms numbered as in the SMILES, hydrogens last, from a machine-learned potential, ±0.1 kcal/mol)

**O=C(O)CC[C@@H](O)[C@@H](O)c1ccco1**

| conformer | shape | relative energy (kcal/mol) |
| --- | --- | --- |
| 1 | O1-C2-O3-H15 1°; O1-C2-C4-C5 12°; C2-C4-C5-C6 -71°; C4-C5-C6-O7 87°; C5-C6-O7-H21 -39°; hydrogen bond O7-H···O1 1.84 Å; hydrogen bond O9-H···O7 2.22 Å | 0.00 |
| 2 | O1-C2-O3-H15 0°; O1-C2-C4-C5 5°; C2-C4-C5-C6 70°; C4-C5-C6-O7 61°; C5-C6-O7-H21 177° | 1.98 |
| 3 | O1-C2-O3-H15 1°; O1-C2-C4-C5 -33°; C2-C4-C5-C6 -80°; C4-C5-C6-O7 46°; C5-C6-O7-H21 174° | 2.05 |
| 4 | O1-C2-O3-H15 0°; O1-C2-C4-C5 142°; C2-C4-C5-C6 -69°; C4-C5-C6-O7 58°; C5-C6-O7-H21 58°; hydrogen bond O9-H···O7 2.17 Å | 2.28 |
| 5 | O1-C2-O3-H15 0°; O1-C2-C4-C5 -81°; C2-C4-C5-C6 49°; C4-C5-C6-O7 48°; C5-C6-O7-H21 -82°; hydrogen bond O7-H···O1 2.11 Å; hydrogen bond O9-H···O7 2.20 Å | 2.54 |

**O=C(O)CC[C@@H](O)[C@H](O)c1ccco1**

| conformer | shape | relative energy (kcal/mol) |
| --- | --- | --- |
| 1 | O1-C2-O3-H15 -1°; O1-C2-C4-C5 -17°; C2-C4-C5-C6 65°; C4-C5-C6-O7 -81°; C5-C6-O7-H21 41°; hydrogen bond O7-H···O1 1.81 Å; hydrogen bond O9-H···O7 2.09 Å | 0.00 |
| 2 | O1-C2-O3-H15 0°; O1-C2-C4-C5 6°; C2-C4-C5-C6 71°; C4-C5-C6-O7 59°; C5-C6-O7-H21 80°; hydrogen bond O7-H···O9 2.22 Å | 1.10 |
| 3 | O1-C2-O3-H15 0°; O1-C2-C4-C5 -6°; C2-C4-C5-C6 174°; C4-C5-C6-O7 58°; C5-C6-O7-H21 -175°; hydrogen bond O9-H···O7 2.20 Å | 1.55 |
| 4 | O1-C2-O3-H15 1°; O1-C2-C4-C5 -40°; C2-C4-C5-C6 -82°; C4-C5-C6-O7 50°; C5-C6-O7-H21 168°; hydrogen bond O7-H···O9 2.22 Å | 1.95 |
| 5 | O1-C2-O3-H15 -1°; O1-C2-C4-C5 87°; C2-C4-C5-C6 55°; C4-C5-C6-O7 52°; C5-C6-O7-H21 -82°; hydrogen bond O9-H···O7 2.18 Å | 2.30 |

**O=C[C@@H](O)[C@@H](O)CC(F)(F)F**

| conformer | shape | relative energy (kcal/mol) |
| --- | --- | --- |
| 1 | O1-C2-C3-O4 0°; C2-C3-O4-H14 -1°; C2-C3-C5-O6 60°; C3-C5-O6-H16 176°; C3-C5-C7-C8 169°; hydrogen bond O4-H···O1 2.01 Å | 0.00 |
| 2 | O1-C2-C3-O4 4°; C2-C3-O4-H14 -8°; C2-C3-C5-O6 -62°; C3-C5-O6-H16 -51°; C3-C5-C7-C8 58°; hydrogen bond O4-H···O1 2.01 Å | 0.96 |
| 3 | O1-C2-C3-O4 2°; C2-C3-O4-H14 -4°; C2-C3-C5-O6 59°; C3-C5-O6-H16 81°; C3-C5-C7-C8 -60°; hydrogen bond O4-H···O1 2.01 Å | 2.04 |
| 4 | O1-C2-C3-O4 164°; C2-C3-O4-H14 81°; C2-C3-C5-O6 -65°; C3-C5-O6-H16 -174°; C3-C5-C7-C8 165°; hydrogen bond O4-H···O6 2.19 Å | 2.62 |
| 5 | O1-C2-C3-O4 -113°; C2-C3-O4-H14 82°; C2-C3-C5-O6 -63°; C3-C5-O6-H16 68°; C3-C5-C7-C8 57°; hydrogen bond O4-H···O6 2.24 Å; hydrogen bond O6-H···O1 2.17 Å | 2.93 |

**O=C[C@@H](O)[C@H](O)CC(F)(F)F**

| conformer | shape | relative energy (kcal/mol) |
| --- | --- | --- |
| 1 | O1-C2-C3-O4 1°; C2-C3-O4-H14 -5°; C2-C3-C5-O6 63°; C3-C5-O6-H16 177°; C3-C5-C7-C8 -165°; hydrogen bond O4-H···O1 2.03 Å | 0.00 |
| 2 | O1-C2-C3-O4 7°; C2-C3-O4-H14 -10°; C2-C3-C5-O6 -57°; C3-C5-O6-H16 -57°; C3-C5-C7-C8 -177°; hydrogen bond O4-H···O1 2.03 Å | 0.16 |
| 3 | O1-C2-C3-O4 -123°; C2-C3-O4-H14 79°; C2-C3-C5-O6 -65°; C3-C5-O6-H16 73°; C3-C5-C7-C8 -80°; hydrogen bond O4-H···O6 2.27 Å; hydrogen bond O6-H···O1 2.21 Å | 1.46 |
| 4 | O1-C2-C3-O4 2°; C2-C3-O4-H14 -5°; C2-C3-C5-O6 62°; C3-C5-O6-H16 93°; C3-C5-C7-C8 -162°; hydrogen bond O4-H···O1 2.03 Å | 2.04 |
| 5 | O1-C2-C3-O4 -129°; C2-C3-O4-H14 78°; C2-C3-C5-O6 -64°; C3-C5-O6-H16 77°; C3-C5-C7-C8 -162°; hydrogen bond O6-H···O1 2.29 Å | 2.11 |

**O=C[C@@H](O)[C@@H](O)CC1CCC1**

| conformer | shape | relative energy (kcal/mol) |
| --- | --- | --- |
| 1 | O1-C2-C3-O4 -1°; C2-C3-O4-H14 2°; C2-C3-C5-O6 179°; C3-C5-O6-H16 52°; C3-C5-C7-C8 178°; hydrogen bond O4-H···O1 2.05 Å | 0.00 |
| 2 | O1-C2-C3-O4 -1°; C2-C3-O4-H14 -1°; C2-C3-C5-O6 57°; C3-C5-O6-H16 168°; C3-C5-C7-C8 176°; hydrogen bond O4-H···O1 2.01 Å | 0.08 |
| 3 | O1-C2-C3-O4 0°; C2-C3-O4-H14 -1°; C2-C3-C5-O6 57°; C3-C5-O6-H16 171°; C3-C5-C7-C8 175°; hydrogen bond O4-H···O1 2.01 Å | 0.19 |
| 4 | O1-C2-C3-O4 2°; C2-C3-O4-H14 -3°; C2-C3-C5-O6 58°; C3-C5-O6-H16 88°; C3-C5-C7-C8 173°; hydrogen bond O4-H···O1 2.01 Å | 0.61 |
| 5 | O1-C2-C3-O4 3°; C2-C3-O4-H14 -2°; C2-C3-C5-O6 173°; C3-C5-O6-H16 56°; C3-C5-C7-C8 72°; hydrogen bond O4-H···O1 2.06 Å | 0.95 |

**O=C[C@@H](O)[C@H](O)CC1CCC1**

| conformer | shape | relative energy (kcal/mol) |
| --- | --- | --- |
| 1 | O1-C2-C3-O4 6°; C2-C3-O4-H14 -9°; C2-C3-C5-O6 -56°; C3-C5-O6-H16 -58°; C3-C5-C7-C8 -65°; hydrogen bond O4-H···O1 2.03 Å | 0.00 |
| 2 | O1-C2-C3-O4 6°; C2-C3-O4-H14 -9°; C2-C3-C5-O6 -56°; C3-C5-O6-H16 -57°; C3-C5-C7-C8 -65°; hydrogen bond O4-H···O1 2.03 Å | 0.12 |
| 3 | O1-C2-C3-O4 6°; C2-C3-O4-H14 -9°; C2-C3-C5-O6 -60°; C3-C5-O6-H16 -56°; C3-C5-C7-C8 -179°; hydrogen bond O4-H···O1 2.03 Å | 0.38 |
| 4 | O1-C2-C3-O4 -5°; C2-C3-O4-H14 6°; C2-C3-C5-O6 -172°; C3-C5-O6-H16 47°; C3-C5-C7-C8 180°; hydrogen bond O4-H···O1 2.03 Å; hydrogen bond O6-H···O4 2.16 Å | 1.19 |
| 5 | O1-C2-C3-O4 -6°; C2-C3-O4-H14 7°; C2-C3-C5-O6 -177°; C3-C5-O6-H16 50°; C3-C5-C7-C8 52°; hydrogen bond O4-H···O1 2.04 Å; hydrogen bond O6-H···O4 2.24 Å | 1.77 |